Electron affinities of radicals (computed, gas phase, 298.15 K, machine-learned potential, ±2 kJ/mol)

radical	anion	electron affinity (kJ/mol)
[NH]C1CCC(=O)C(N)C1	[NH-]C1CCC(=O)C(N)C1	130
NC1C[CH]C(=O)C(N)C1	NC1C[CH-]C(=O)C(N)C1	183
N[C]1CC(N)CCC1=O	N[C-]1CC(N)CCC1=O	106
[NH]C1CC(N)CCC1=O	[NH-]C1CC(N)CCC1=O	136
CC(C)CC(CN)C[O]	CC(C)CC(CN)C[O-]	206
[C]#Cc1nnnc2c1CC(C(C(F)F)C(O)C#C)O2	[C-]#Cc1nnnc2c1CC(C(C(F)F)C(O)C#C)O2	408
C#Cc1nnnc2c1CC(C(C(F)F)C([O])C#C)O2	C#Cc1nnnc2c1CC(C(C(F)F)C([O-])C#C)O2	334
[C]#CC(O)C(C(F)F)C1Cc2c(C#C)nnnc2O1	[C-]#CC(O)C(C(F)F)C1Cc2c(C#C)nnnc2O1	392
[C]#Cc1ccc(C=C)cn1	[C-]#Cc1ccc(C=C)cn1	331
CC(C)(C)C(=O)C(=O)[CH]O	CC(C)(C)C(=O)C(=O)[CH-]O	205
CC(C)(C)C(=O)C(=O)C[O]	CC(C)(C)C(=O)C(=O)C[O-]	272
[NH]C(=O)CNC(=O)NCS	[NH-]C(=O)CNC(=O)NCS	354
NC(=O)[CH]NC(=O)NCS	NC(=O)[CH-]NC(=O)NCS	171
NC(=O)C[N]C(=O)NCS	NC(=O)C[N-]C(=O)NCS	314
NC(=O)CNC(=O)[N]CS	NC(=O)CNC(=O)[N-]CS	313
NC(=O)CNC(=O)NC[S]	NC(=O)CNC(=O)NC[S-]	288
C=CO[C](C#N)C=CC#N	C=CO[C-](C#N)C=CC#N	258
[CH2]C(=O)NCP(C)(C)=O	[CH2-]C(=O)NCP(C)(C)=O	185
CC(=O)[N]CP(C)(C)=O	CC(=O)[N-]CP(C)(C)=O	302